Reaction enthalpies from bond strengths (computed, isolated molecules, 298.15 K, bond dissociation enthalpies in kcal/mol, from a machine-learned potential, ±0.5 kcal/mol):

O=C(O)c1nccnn1 + ClCl -> O=C(O)c1nncc(Cl)n1 + Cl: ΔH -29.4 kcal/mol
  broken: C-H in O=C(O)c1nccnn1 106.5, Cl-Cl in ClCl 57.8
  formed: C-Cl in O=C(O)c1nncc(Cl)n1 90.7, H-Cl in Cl 103.0